## Calculated bond dissociation enthalpies (isolated molecules, 298.15 K, machine-learned potential, ±0.5 kcal/mol)

### CCOc1cc(F)c(C(C=O)C(N)=O)nn1

| bond | radicals formed | bond dissociation enthalpy (kcal/mol) |
| --- | --- | --- |
| C-C | CCOc1cc(F)c([CH]C(N)=O)nn1 + formyl radical, [CH]=O | 68.1 |
| C-C | CCOc1cc(F)c([CH]C=O)nn1 + N[C]=O | 72.7 |
| C-O | ethyl radical, [CH2]C + NC(=O)C(C=O)c1nnc([O])cc1F | 80.5 |
| C-H | CCOc1cc(F)c([C](C=O)C(N)=O)nn1 + hydrogen atom, [H] | 86.8 |
| C-C | methyl radical, [CH3] + [CH2]Oc1cc(F)c(C(C=O)C(N)=O)nn1 | 91.0 |
| C-C | CCOc1cc(F)[c]nn1 + NC(=O)[CH]C=O | 91.3 |
| C-H | CCOc1cc(F)c(C([C]=O)C(N)=O)nn1 + hydrogen atom, [H] | 91.9 |
| C-H | C[CH]Oc1cc(F)c(C(C=O)C(N)=O)nn1 + hydrogen atom, [H] | 98.1 |
| C-N | CCOc1cc(F)c(C([C]=O)C=O)nn1 + amino radical, [NH2] | 102.4 |
| C-H | [CH2]COc1cc(F)c(C(C=O)C(N)=O)nn1 + hydrogen atom, [H] | 103.2 |
| C-O | CC[O] + NC(=O)C(C=O)c1nn[c]cc1F | 107.0 |
| N-H | CCOc1cc(F)c(C(C=O)C([NH])=O)nn1 + hydrogen atom, [H] | 115.0 |
| C-H | CCOc1[c]c(F)c(C(C=O)C(N)=O)nn1 + hydrogen atom, [H] | 116.3 |
| C-F | CCOc1c[c]c(C(C=O)C(N)=O)nn1 + fluorine atom, [F] | 124.9 |

### Clc1ccc2cccc(C3CC3)c2c1

| bond | radicals formed | bond dissociation enthalpy (kcal/mol) |
| --- | --- | --- |
| C-H | Clc1ccc2cccc([C]3CC3)c2c1 + hydrogen atom, [H] | 95.2 |
| C-Cl | chlorine atom, [Cl] + [c]1ccc2cccc(C3CC3)c2c1 | 97.1 |
| C-H | Clc1ccc2cccc(C3[CH]C3)c2c1 + hydrogen atom, [H] | 108.7 |
| C-H | Clc1ccc2cc[c]c(C3CC3)c2c1 + hydrogen atom, [H] | 112.7 |
| C-H | Clc1ccc2c[c]cc(C3CC3)c2c1 + hydrogen atom, [H] | 112.8 |
| C-C | Clc1ccc2ccc[c]c2c1 + [CH]1CC1 | 112.9 |
| C-H | Clc1c[c]c2cccc(C3CC3)c2c1 + hydrogen atom, [H] | 113.2 |
| C-H | Clc1ccc2[c]ccc(C3CC3)c2c1 + hydrogen atom, [H] | 113.4 |
| C-H | Clc1[c]c2c(C3CC3)cccc2cc1 + hydrogen atom, [H] | 114.4 |
| C-H | Clc1[c]cc2cccc(C3CC3)c2c1 + hydrogen atom, [H] | 114.5 |

### Nc1ccc(COCOCc2cccs2)cc1

| bond | radicals formed | bond dissociation enthalpy (kcal/mol) |
| --- | --- | --- |
| C-O | Nc1ccc(COC[O])cc1 + [CH2]c1cccs1 | 70.5 |
| C-O | [CH2]c1ccc(N)cc1 + [O]COCc1cccs1 | 72.6 |
| C-H | Nc1ccc(COCO[CH]c2cccs2)cc1 + hydrogen atom, [H] | 84.7 |
| C-H | Nc1ccc([CH]OCOCc2cccs2)cc1 + hydrogen atom, [H] | 84.9 |
| N-H | [NH]c1ccc(COCOCc2cccs2)cc1 + hydrogen atom, [H] | 90.2 |
| C-O | Nc1ccc(C[O])cc1 + [CH2]OCc1cccs1 | 90.7 |
| C-O | [CH2]OCc1ccc(N)cc1 + [O]Cc1cccs1 | 91.5 |
| C-H | Nc1ccc(CO[CH]OCc2cccs2)cc1 + hydrogen atom, [H] | 98.3 |
| C-C | Nc1cc[c]cc1 + [CH2]OCOCc1cccs1 | 101.7 |
| C-N | amino radical, [NH2] + [c]1ccc(COCOCc2cccs2)cc1 | 104.9 |
| C-C | [CH2]OCOCc1ccc(N)cc1 + [c]1cccs1 | 106.8 |
| C-H | Nc1c[c]c(COCOCc2cccs2)cc1 + hydrogen atom, [H] | 112.9 |
| C-H | Nc1[c]cc(COCOCc2cccs2)cc1 + hydrogen atom, [H] | 113.6 |
| C-H | Nc1ccc(COCOCc2c[c]cs2)cc1 + hydrogen atom, [H] | 115.0 |
| C-H | Nc1ccc(COCOCc2[c]ccs2)cc1 + hydrogen atom, [H] | 115.6 |
| C-H | Nc1ccc(COCOCc2cc[c]s2)cc1 + hydrogen atom, [H] | 117.4 |

### C1CC2CSCNC2C1

| bond | radicals formed | bond dissociation enthalpy (kcal/mol) |
| --- | --- | --- |
| C-H | [CH]1NC2CCCC2CS1 + hydrogen atom, [H] | 90.3 |
| C-H | C1C[C]2NCSCC2C1 + hydrogen atom, [H] | 92.4 |
| C-H | [CH]1SCNC2CCCC12 + hydrogen atom, [H] | 93.8 |
| C-H | C1C[C]2CSCNC2C1 + hydrogen atom, [H] | 94.5 |
| N-H | C1CC2CSC[N]C2C1 + hydrogen atom, [H] | 95.0 |
| C-H | [CH]1CC2CSCNC2C1 + hydrogen atom, [H] | 96.3 |
| C-H | [CH]1CCC2NCSCC12 + hydrogen atom, [H] | 97.5 |
| C-H | [CH]1CCC2CSCNC12 + hydrogen atom, [H] | 97.8 |

### CSC1CCCC(NC(C)=O)C1

| bond | radicals formed | bond dissociation enthalpy (kcal/mol) |
| --- | --- | --- |
| C-S | C[S] + CC(=O)NC1C[CH]CCC1 | 72.9 |
| C-S | methyl radical, [CH3] + CC(=O)NC1CCCC([S])C1 | 74.1 |
| C-C | CSC1CCCC(N[C]=O)C1 + methyl radical, [CH3] | 88.3 |
| C-H | CS[C]1CCCC(NC(C)=O)C1 + hydrogen atom, [H] | 91.7 |
| C-H | [CH2]SC1CCCC(NC(C)=O)C1 + hydrogen atom, [H] | 93.6 |
| C-H | CSC1CCC[C](NC(C)=O)C1 + hydrogen atom, [H] | 95.1 |
| C-N | CSC1C[CH]CCC1 + CC([NH])=O | 96.7 |
| C-N | CSC1CCCC([NH])C1 + acetyl radical, C[C]=O | 97.2 |
| C-H | CSC1[CH]C(NC(C)=O)CCC1 + hydrogen atom, [H] | 98.1 |
| C-H | [CH2]C(=O)NC1CCCC(SC)C1 + hydrogen atom, [H] | 98.4 |
| C-H | CSC1C[CH]CC(NC(C)=O)C1 + hydrogen atom, [H] | 99.0 |
| C-H | CSC1CC[CH]C(NC(C)=O)C1 + hydrogen atom, [H] | 99.4 |
| C-H | CSC1[CH]CCC(NC(C)=O)C1 + hydrogen atom, [H] | 99.6 |
| N-H | CSC1CCCC([N]C(C)=O)C1 + hydrogen atom, [H] | 107.4 |

### CCc1ccnc(N(C)C)n1

| bond | radicals formed | bond dissociation enthalpy (kcal/mol) |
| --- | --- | --- |
| C-C | methyl radical, [CH3] + [CH2]c1ccnc(N(C)C)n1 | 80.4 |
| C-N | CCc1ccnc([N]C)n1 + methyl radical, [CH3] | 82.9 |
| C-H | C[CH]c1ccnc(N(C)C)n1 + hydrogen atom, [H] | 88.6 |
| C-H | [CH2]N(C)c1nccc(CC)n1 + hydrogen atom, [H] | 91.0 |
| C-C | ethyl radical, [CH2]C + CN(C)c1n[c]ccn1 | 98.0 |
| C-H | [CH2]Cc1ccnc(N(C)C)n1 + hydrogen atom, [H] | 101.9 |
| C-N | CCc1ccn[c]n1 + C[N]C | 102.4 |
| C-H | CCc1c[c]nc(N(C)C)n1 + hydrogen atom, [H] | 105.6 |
| C-H | CCc1[c]cnc(N(C)C)n1 + hydrogen atom, [H] | 115.4 |

### FC(F)(F)C1=CC1C1CC1

| bond | radicals formed | bond dissociation enthalpy (kcal/mol) |
| --- | --- | --- |
| C-H | FC(F)(F)C1=C[C]1C1CC1 + hydrogen atom, [H] | 99.7 |
| C-C | FC(F)(F)C1=C[CH]1 + [CH]1CC1 | 101.5 |
| C-C | F[C](F)F + [C]1=CC1C1CC1 | 103.4 |
| C-H | FC(F)(F)C1=CC1[C]1CC1 + hydrogen atom, [H] | 104.6 |
| C-H | FC(F)(F)C1=CC1C1[CH]C1 + hydrogen atom, [H] | 108.8 |
| C-H | FC(F)(F)C1=[C]C1C1CC1 + hydrogen atom, [H] | 109.3 |
| C-F | fluorine atom, [F] + F[C](F)C1=CC1C1CC1 | 112.8 |

### OCC#CCC1CC1

| bond | radicals formed | bond dissociation enthalpy (kcal/mol) |
| --- | --- | --- |
| C-O | hydroxyl radical, [OH] + [CH2]C#CCC1CC1 | 80.5 |
| C-H | O[CH]C#CCC1CC1 + hydrogen atom, [H] | 83.9 |
| C-H | OCC#C[CH]C1CC1 + hydrogen atom, [H] | 85.9 |
| C-C | [CH2]C#CCO + [CH]1CC1 | 87.4 |
| O-H | [O]CC#CCC1CC1 + hydrogen atom, [H] | 106.0 |
| C-H | OCC#CC[C]1CC1 + hydrogen atom, [H] | 106.9 |
| C-H | OCC#CCC1[CH]C1 + hydrogen atom, [H] | 109.2 |
| C-C | [CH2]O + [C]#CCC1CC1 | 119.2 |
| C-C | [C]#CCO + [CH2]C1CC1 | 122.0 |